Calculated tautomers (isolated molecules, 298.15 K, machine-learned potential, ±2 kJ/mol):

tautomer A,tautomer B,ΔH (A to B) (kJ/mol),ΔG (A to B) (kJ/mol)
C=CCCC(=N)OCC(=O)O,C=CCCC(=N)OC=C(O)O,96.8,100.0
CC#CCOC(=N)CC(N)=O,CC#CCOC(N)=CC(N)=O,2.6,4.8
CC#CCOC(=N)CC(N)=O,CC#CCOC(=N)C=C(N)O,41.6,45.3
CC#CCOC(=N)CC(N)=O,CC#CCOC(N)=CC(=N)O,64.8,66.6
CC#CCOC(=N)CC(N)=O,CC#CCOC(=N)CC(=N)O,51.5,54.9
CC(=N)OCC=O,CC(=N)OC=CO,26.3,29.2